Torsional energies, computed (gas phase, the rest relaxed at each angle, atoms numbered as in the SMILES, hydrogens last, ±0.1 kcal/mol)

**CC[C@@H](Cl)C1CC1**

| C1-C2-C3-Cl4 angle (degrees) | torsional energy (kcal/mol) |
| --- | --- |
| -165 | 1.5 |
| -150 | 3.4 |
| -135 | 5.1 |
| -120 | 5.4 |
| -105 | 4.0 |
| -90 | 2.1 |
| -75 | 0.8 |
| -60 | 0.6 |
| -45 | 1.6 |
| -30 | 3.4 |
| -15 | 5.1 |
| 0 | 5.6 |
| 15 | 4.6 |
| 30 | 2.7 |
| 45 | 0.9 |
| 60 | 0.0 |
| 75 | 0.4 |
| 90 | 1.8 |
| 105 | 3.3 |
| 120 | 3.8 |
| 135 | 3.1 |
| 150 | 1.8 |
| 165 | 0.7 |
| 180 | 0.5 |

**CC(=O)c1ccc(C(F)(F)F)cc1**

| C1-C2-C4-C5 angle (degrees) | torsional energy (kcal/mol) |
| --- | --- |
| -165 | 0.2 |
| -150 | 1.0 |
| -135 | 2.1 |
| -120 | 3.4 |
| -105 | 4.6 |
| -90 | 5.2 |
| -75 | 4.6 |
| -60 | 3.3 |
| -45 | 2.0 |
| -30 | 0.9 |
| -15 | 0.2 |
| 0 | 0.0 |
| 15 | 0.2 |
| 30 | 0.9 |
| 45 | 2.0 |
| 60 | 3.3 |
| 75 | 4.6 |
| 90 | 5.2 |
| 105 | 4.6 |
| 120 | 3.4 |
| 135 | 2.1 |
| 150 | 1.0 |
| 165 | 0.2 |
| 180 | 0.0 |

**Cc1ccc([C@@H]2C=N2)cc1**

| C4-C5-C6-C7 angle (degrees) | torsional energy (kcal/mol) |
| --- | --- |
| -165 | 0.1 |
| -150 | 0.0 |
| -135 | 0.2 |
| -120 | 0.8 |
| -105 | 1.6 |
| -90 | 2.4 |
| -75 | 2.8 |
| -60 | 2.9 |
| -45 | 2.5 |
| -30 | 1.8 |
| -15 | 1.0 |
| 0 | 0.4 |
| 15 | 0.1 |
| 30 | 0.0 |
| 45 | 0.2 |
| 60 | 0.8 |
| 75 | 1.5 |
| 90 | 2.3 |
| 105 | 2.8 |
| 120 | 2.9 |
| 135 | 2.5 |
| 150 | 1.8 |
| 165 | 1.0 |
| 180 | 0.4 |

**c1coc(-c2ccncn2)c1**

| O3-C4-C5-C6 angle (degrees) | torsional energy (kcal/mol) |
| --- | --- |
| -165 | 2.9 |
| -150 | 3.5 |
| -135 | 4.6 |
| -120 | 6.0 |
| -105 | 7.3 |
| -90 | 7.9 |
| -75 | 7.3 |
| -60 | 5.6 |
| -45 | 3.5 |
| -30 | 1.6 |
| -15 | 0.4 |
| 0 | 0.0 |
| 15 | 0.4 |
| 30 | 1.6 |
| 45 | 3.5 |
| 60 | 5.6 |
| 75 | 7.3 |
| 90 | 7.9 |
| 105 | 7.3 |
| 120 | 6.0 |
| 135 | 4.6 |
| 150 | 3.5 |
| 165 | 2.9 |
| 180 | 2.7 |

**C[Si](C)(C)Cc1ccccc1**

| Si2-C5-C6-C7 angle (degrees) | torsional energy (kcal/mol) |
| --- | --- |
| -165 | 3.7 |
| -150 | 3.3 |
| -135 | 2.5 |
| -120 | 1.4 |
| -105 | 0.4 |
| -90 | 0.0 |
| -75 | 0.3 |
| -60 | 1.3 |
| -45 | 2.5 |
| -30 | 3.3 |
| -15 | 3.8 |
| 0 | 3.9 |
| 15 | 3.8 |
| 30 | 3.3 |
| 45 | 2.5 |
| 60 | 1.3 |
| 75 | 0.3 |
| 90 | 0.0 |
| 105 | 0.4 |
| 120 | 1.4 |
| 135 | 2.5 |
| 150 | 3.3 |
| 165 | 3.7 |
| 180 | 3.9 |